## Reaction thermochemistry (calculated, gas phase, 298.15 K, from a machine-learned potential, ±4 kJ/mol)

{"reaction": "FC(F)(F)Oc1ccno1 + chlorine (ClCl) ⇌ FC(F)(F)Oc1oncc1Cl + hydrogen chloride (Cl)", "type": "chlorination of the aromatic ring", "heat_of_reaction_kj_per_mol": -89, "delta_g_kj_per_mol": -87}
{"reaction": "FC(F)(F)c1cc(-c2ccccc2)on1 + chlorine (ClCl) ⇌ FC(F)(F)c1cc(-c2ccc(Cl)cc2)on1 + hydrogen chloride (Cl)", "type": "chlorination of the aromatic ring", "heat_of_reaction_kj_per_mol": -121, "delta_g_kj_per_mol": -118}
{"reaction": "FC(F)(F)c1cc(Cc2ccccc2)no1 + nitric acid (O[N+](=O)[O-]) ⇌ O=[N+]([O-])c1c(Cc2ccccc2)noc1C(F)(F)F + water (O)", "type": "nitration of the aromatic ring with nitric acid", "heat_of_reaction_kj_per_mol": -82, "delta_g_kj_per_mol": -73}